Conformers (calculated, gas phase, atoms numbered as in the SMILES, hydrogens last, from a machine-learned potential, ±0.1 kcal/mol)

N[C@@H](CCO)OC(F)(F)F

| conformer | shape | energy above the lowest (kcal/mol) |
| --- | --- | --- |
| 1 | H11-N1-C2-C3 178°; N1-C2-C3-C4 -62°; C2-C3-C4-O5 71°; C3-C4-O5-H18 -53°; N1-C2-O6-C7 93°; hydrogen bond O5-H···N1 2.09 Å | 0.00 |
| 2 | H11-N1-C2-C3 -179°; N1-C2-C3-C4 -47°; C2-C3-C4-O5 -48°; C3-C4-O5-H18 77°; N1-C2-O6-C7 92° | 1.74 |
| 3 | H11-N1-C2-C3 177°; N1-C2-C3-C4 -65°; C2-C3-C4-O5 -63°; C3-C4-O5-H18 173°; N1-C2-O6-C7 93° | 1.74 |
| 4 | H11-N1-C2-C3 180°; N1-C2-C3-C4 -170°; C2-C3-C4-O5 62°; C3-C4-O5-H18 70°; N1-C2-O6-C7 93° | 2.04 |
| 5 | H11-N1-C2-C3 176°; N1-C2-C3-C4 -64°; C2-C3-C4-O5 71°; C3-C4-O5-H18 -52°; N1-C2-O6-C7 -81°; hydrogen bond O5-H···N1 2.08 Å | 2.45 |

CCN1CCC(S(C)(=O)=O)CC1

| conformer | shape | energy above the lowest (kcal/mol) |
| --- | --- | --- |
| 1 | C1-C2-N3-C4 169°; C5-C6-S7-C8 -64°; C2 on N3 equatorial; S7 on C6 equatorial | 0.00 |
| 2 | C1-C2-N3-C4 169°; C5-C6-S7-C8 176°; C2 on N3 equatorial; S7 on C6 equatorial | 0.17 |
| 3 | C1-C2-N3-C4 -63°; C5-C6-S7-C8 176°; C2 on N3 equatorial; S7 on C6 equatorial | 1.21 |
| 4 | C1-C2-N3-C4 -69°; C5-C6-S7-C8 68°; C2 on N3 equatorial; S7 on C6 axial | 1.88 |
| 5 | C1-C2-N3-C4 -170°; C5-C6-S7-C8 68°; C2 on N3 equatorial; S7 on C6 axial | 1.89 |